Relaxed molecules: computed positions (Å); atoms in no particular order

24
C8H11NO3S
C -0.710 0.780 -1.037
O -1.771 -1.859 2.035
C 1.659 -0.360 -0.135
H 2.566 -0.822 0.221
H 0.481 2.526 -1.451
C -2.005 -1.302 -0.496
C 1.654 0.945 -0.620
C -0.723 -0.530 -0.552
H 4.260 0.318 -0.798
S -2.737 -1.324 1.127
H -1.631 1.230 -1.383
N -2.946 0.275 1.449
H 0.474 -2.091 0.290
O 2.752 1.742 -0.689
C 3.971 1.198 -0.220
H -2.764 -0.892 -1.158
H 3.903 0.932 0.836
H -1.864 -2.358 -0.731
O -4.041 -1.894 1.007
H -2.277 0.620 2.122
H 4.714 1.976 -0.351
C 0.463 1.512 -1.075
C 0.469 -1.085 -0.104
H -3.902 0.460 1.711

Bonds of each atom but hydrogen, with their lengths:
C1: C8 1.397, H11 1.082, C22 1.383
O2: S10 1.430
C3: H4 1.078, C7 1.392, C23 1.394
C6: C8 1.498, S10 1.781, H16 1.087, H18 1.091
C7: C3 1.392, O14 1.359, C22 1.395
C8: C1 1.397, C6 1.498, C23 1.389
S10: O2 1.430, C6 1.781, N12 1.644, O19 1.428
N12: S10 1.644, H20 1.010, H24 1.008
O14: C7 1.359, C15 1.415
C15: H9 1.092, O14 1.415, H17 1.091, H21 1.084
O19: S10 1.428
C22: C1 1.383, H5 1.082, C7 1.395
C23: C3 1.394, C8 1.389, H13 1.080

Double bonds: O2=S10, S10=O19
Aromatic bonds: C1:C8, C1:C22, C3:C7, C3:C23, C7:C22, C8:C23

SMILES: COc1ccc(CS(N)(=O)=O)cc1

Atoms in the order of the SMILES: C15, O14, C7, C22, C1, C8, C6, S10, N12, O2, O19, C23, C3


19
C6H8O3S2
O 2.617 -1.770 -1.502
C -1.518 0.082 -0.424
C -3.748 0.674 -0.125
H 2.919 0.998 -1.369
C 3.309 0.504 -0.482
S -0.196 -0.290 -1.468
C 0.145 -0.437 1.084
O 2.905 -1.602 0.971
H 0.620 -0.609 2.038
S 2.479 -1.042 -0.276
H 3.157 1.108 0.407
H -3.961 -0.211 0.474
H -1.901 0.127 1.713
H 4.362 0.264 -0.611
C -1.207 -0.044 0.906
H -3.514 1.515 0.528
C 0.807 -0.601 -0.098
H -4.602 0.915 -0.747
O -2.671 0.422 -1.018

Bonds of each atom but hydrogen, with their lengths:
O1: S10 1.433
C2: S6 1.725, C15 1.372, O19 1.341
C3: H12 1.090, H16 1.090, H18 1.084, O19 1.422
C5: H4 1.088, S10 1.767, H11 1.085, H14 1.088
S6: C2 1.725, C17 1.726
C7: H9 1.080, C15 1.419, C17 1.365
O8: S10 1.432
S10: O1 1.433, C5 1.767, O8 1.432, C17 1.738
C15: C2 1.372, C7 1.419, H13 1.078
C17: S6 1.726, C7 1.365, S10 1.738
O19: C2 1.341, C3 1.422

Double bonds: O1=S10, O8=S10
Aromatic bonds: C2:S6, C2:C15, S6:C17, C7:C15, C7:C17

SMILES: COc1ccc(S(C)(=O)=O)s1

Atoms in the order of the SMILES: C3, O19, C2, C15, C7, C17, S10, C5, O8, O1, S6